# Tautomers (computed, gas phase, 298.15 K, ±0.7 kcal/mol)

| tautomer A | tautomer B | ΔH (A to B) (kcal/mol) | ΔG (A to B) (kcal/mol) |
| --- | --- | --- | --- |
| CCOC=CC1CC(N=c2ncs[nH]2)CN1 | CCOC=CC1CC(Nc2ncsn2)CN1 | -24.0 | -24.1 |